**Calculated conformers (isolated molecules, atoms numbered as in the SMILES, hydrogens last, from a machine-learned potential, ±0.4 kJ/mol)**

C=CO[C@@H](/C=C/[C@@H]1CO1)CF:

{"conformer": "1", "shape": "C1-C2-O3-C4 -6°; C2-O3-C4-C5 81°; O3-C4-C5-C6 11°; C5-C6-C7-C8 70°; O3-C4-C10-F11 70°", "energy_above_the_lowest_kj_per_mol": 0.00}
{"conformer": "2", "shape": "C1-C2-O3-C4 0°; C2-O3-C4-C5 76°; O3-C4-C5-C6 -140°; C5-C6-C7-C8 70°; O3-C4-C10-F11 176°", "energy_above_the_lowest_kj_per_mol": 3.75}
{"conformer": "3", "shape": "C1-C2-O3-C4 -170°; C2-O3-C4-C5 80°; O3-C4-C5-C6 8°; C5-C6-C7-C8 70°; O3-C4-C10-F11 70°", "energy_above_the_lowest_kj_per_mol": 4.09}
{"conformer": "4", "shape": "C1-C2-O3-C4 1°; C2-O3-C4-C5 156°; O3-C4-C5-C6 -4°; C5-C6-C7-C8 70°; O3-C4-C10-F11 172°", "energy_above_the_lowest_kj_per_mol": 5.60}
{"conformer": "5", "shape": "C1-C2-O3-C4 177°; C2-O3-C4-C5 156°; O3-C4-C5-C6 1°; C5-C6-C7-C8 70°; O3-C4-C10-F11 69°", "energy_above_the_lowest_kj_per_mol": 5.91}

C=CO[C@@H](/C=C/[C@H]1CO1)CF:

{"conformer": "1", "shape": "C1-C2-O3-C4 -8°; C2-O3-C4-C5 82°; O3-C4-C5-C6 10°; C5-C6-C7-C8 151°; O3-C4-C10-F11 70°", "energy_above_the_lowest_kj_per_mol": 0.00}
{"conformer": "2", "shape": "C1-C2-O3-C4 -7°; C2-O3-C4-C5 83°; O3-C4-C5-C6 2°; C5-C6-C7-C8 150°; O3-C4-C10-F11 178°", "energy_above_the_lowest_kj_per_mol": 1.45}
{"conformer": "3", "shape": "C1-C2-O3-C4 -8°; C2-O3-C4-C5 83°; O3-C4-C5-C6 4°; C5-C6-C7-C8 -68°; O3-C4-C10-F11 179°", "energy_above_the_lowest_kj_per_mol": 3.51}
{"conformer": "4", "shape": "C1-C2-O3-C4 -169°; C2-O3-C4-C5 79°; O3-C4-C5-C6 7°; C5-C6-C7-C8 -72°; O3-C4-C10-F11 70°", "energy_above_the_lowest_kj_per_mol": 4.38}
{"conformer": "5", "shape": "C1-C2-O3-C4 -7°; C2-O3-C4-C5 82°; O3-C4-C5-C6 6°; C5-C6-C7-C8 -71°; O3-C4-C10-F11 -69°", "energy_above_the_lowest_kj_per_mol": 4.87}

C=CO[C@@H](/C=C\[C@H]1CO1)CF:

{"conformer": "1", "shape": "C1-C2-O3-C4 -2°; C2-O3-C4-C5 78°; O3-C4-C5-C6 -137°; C5-C6-C7-C8 146°; O3-C4-C10-F11 66°", "energy_above_the_lowest_kj_per_mol": 0.00}
{"conformer": "2", "shape": "C1-C2-O3-C4 -165°; C2-O3-C4-C5 76°; O3-C4-C5-C6 -147°; C5-C6-C7-C8 -90°; O3-C4-C10-F11 65°", "energy_above_the_lowest_kj_per_mol": 6.94}
{"conformer": "3", "shape": "C1-C2-O3-C4 1°; C2-O3-C4-C5 156°; O3-C4-C5-C6 -146°; C5-C6-C7-C8 72°; O3-C4-C10-F11 172°", "energy_above_the_lowest_kj_per_mol": 8.56}
{"conformer": "4", "shape": "C1-C2-O3-C4 160°; C2-O3-C4-C5 163°; O3-C4-C5-C6 -145°; C5-C6-C7-C8 -89°; O3-C4-C10-F11 -67°", "energy_above_the_lowest_kj_per_mol": 8.83}
{"conformer": "5", "shape": "C1-C2-O3-C4 -179°; C2-O3-C4-C5 68°; O3-C4-C5-C6 -142°; C5-C6-C7-C8 98°; O3-C4-C10-F11 173°", "energy_above_the_lowest_kj_per_mol": 11.28}

C=CO[C@@H](/C=C/[C@@H]1CO1)CN:

{"conformer": "1", "shape": "C1-C2-O3-C4 -6°; C2-O3-C4-C5 80°; O3-C4-C5-C6 10°; C5-C6-C7-C8 71°; O3-C4-C10-N11 62°", "energy_above_the_lowest_kj_per_mol": 0.00}
{"conformer": "2", "shape": "C1-C2-O3-C4 -2°; C2-O3-C4-C5 77°; O3-C4-C5-C6 -138°; C5-C6-C7-C8 70°; O3-C4-C10-N11 59°", "energy_above_the_lowest_kj_per_mol": 2.17}
{"conformer": "3", "shape": "C1-C2-O3-C4 -174°; C2-O3-C4-C5 75°; O3-C4-C5-C6 11°; C5-C6-C7-C8 69°; O3-C4-C10-N11 -59°", "energy_above_the_lowest_kj_per_mol": 3.43}
{"conformer": "4", "shape": "C1-C2-O3-C4 162°; C2-O3-C4-C5 164°; O3-C4-C5-C6 4°; C5-C6-C7-C8 69°; O3-C4-C10-N11 -58°", "energy_above_the_lowest_kj_per_mol": 5.86}
{"conformer": "5", "shape": "C1-C2-O3-C4 -6°; C2-O3-C4-C5 79°; O3-C4-C5-C6 12°; C5-C6-C7-C8 -36°; O3-C4-C10-N11 -59°", "energy_above_the_lowest_kj_per_mol": 7.50}

C=CO[C@@H](/C=C\[C@H]1CO1)CN:

{"conformer": "1", "shape": "C1-C2-O3-C4 -1°; C2-O3-C4-C5 77°; O3-C4-C5-C6 -138°; C5-C6-C7-C8 143°; O3-C4-C10-N11 63°", "energy_above_the_lowest_kj_per_mol": 0.00}
{"conformer": "2", "shape": "C1-C2-O3-C4 -4°; C2-O3-C4-C5 74°; O3-C4-C5-C6 38°; C5-C6-C7-C8 147°; O3-C4-C10-N11 61°", "energy_above_the_lowest_kj_per_mol": 3.28}
{"conformer": "3", "shape": "C1-C2-O3-C4 1°; C2-O3-C4-C5 156°; O3-C4-C5-C6 -144°; C5-C6-C7-C8 -89°; O3-C4-C10-N11 -61°", "energy_above_the_lowest_kj_per_mol": 8.88}
{"conformer": "4", "shape": "C1-C2-O3-C4 0°; C2-O3-C4-C5 157°; O3-C4-C5-C6 -137°; C5-C6-C7-C8 79°; O3-C4-C10-N11 175°", "energy_above_the_lowest_kj_per_mol": 9.34}

C=CO[C@@H](/C=C/[C@@H]1CO1)[N+](=O)[O-]:

{"conformer": "1", "shape": "C1-C2-O3-C4 4°; C2-O3-C4-C5 169°; O3-C4-C5-C6 1°; C5-C6-C7-C8 -151°; O3-C4-N10-O11 -25°", "energy_above_the_lowest_kj_per_mol": 0.00}
{"conformer": "2", "shape": "C1-C2-O3-C4 3°; C2-O3-C4-C5 172°; O3-C4-C5-C6 -133°; C5-C6-C7-C8 -149°; O3-C4-N10-O11 145°", "energy_above_the_lowest_kj_per_mol": 1.20}
{"conformer": "3", "shape": "C1-C2-O3-C4 4°; C2-O3-C4-C5 168°; O3-C4-C5-C6 136°; C5-C6-C7-C8 71°; O3-C4-N10-O11 151°", "energy_above_the_lowest_kj_per_mol": 5.00}
{"conformer": "4", "shape": "C1-C2-O3-C4 176°; C2-O3-C4-C5 172°; O3-C4-C5-C6 -138°; C5-C6-C7-C8 69°; O3-C4-N10-O11 156°", "energy_above_the_lowest_kj_per_mol": 8.73}